**Tautomers, computed (gas phase, 298.15 K, machine-learned potential, ±0.5 kcal/mol)**

| tautomer A | tautomer B | ΔH (A to B) (kcal/mol) | ΔG (A to B) (kcal/mol) |
| --- | --- | --- | --- |
| COCC(=O)C=C(O)C#N | COCC(=O)CC(=O)C#N | 3.9 | 3.4 |
| COC=C(O)C=C(O)C#N | COCC(=O)CC(=O)C#N | -5.4 | -5.6 |
| COC=C(O)CC(=O)C#N | COCC(=O)CC(=O)C#N | -6.5 | -6.3 |
| COCC(O)=CC(=O)C#N | COCC(=O)CC(=O)C#N | 3.3 | 2.4 |